## Bond dissociation enthalpies, calculated (gas phase, 298.15 K, some bonds left out, machine-learned potential, ±2 kJ/mol)

### COC(=O)CNC(=O)C(N)C(=O)O

| bond | radicals formed | bond dissociation enthalpy (kJ/mol) |
| --- | --- | --- |
| N-H | COC(=O)C[N]C(=O)C(N)C(=O)O + [H] (hydrogen atom) | 476 |
| C-O | COC(=O)CNC(=O)C(N)[C]=O + [OH] (hydroxyl radical) | 476 |
| O-H | COC(=O)CNC(=O)C(N)C([O])=O + [H] (hydrogen atom) | 476 |
| C-N | COC(=O)C[NH] + NC([C]=O)C(=O)O | 432 |
| N-H | COC(=O)CNC(=O)C([NH])C(=O)O + [H] (hydrogen atom) | 429 |
| C-O | C[O] (methoxy radical) + NC(C(=O)O)C(=O)NC[C]=O | 423 |
| C-H | [CH2]OC(=O)CNC(=O)C(N)C(=O)O + [H] (hydrogen atom) | 420 |
| C-N | [CH2]C(=O)OC + [NH]C(=O)C(N)C(=O)O | 396 |
| C-O | [CH3] (methyl radical) + NC(C(=O)O)C(=O)NCC([O])=O | 375 |
| C-H | COC(=O)[CH]NC(=O)C(N)C(=O)O + [H] (hydrogen atom) | 375 |
| C-C | CO[C]=O + [CH2]NC(=O)C(N)C(=O)O | 360 |
| C-N | COC(=O)CNC(=O)[CH]C(=O)O + [NH2] (amino radical) | 343 |
| C-C | COC(=O)CNC(=O)[CH]N + O=[C]O | 342 |
| C-H | COC(=O)CNC(=O)[C](N)C(=O)O + [H] (hydrogen atom) | 314 |
| C-C | COC(=O)CN[C]=O + N[CH]C(=O)O | 301 |

### COC(=O)CNC(=O)C(N)C(=O)OC

| bond | radicals formed | bond dissociation enthalpy (kJ/mol) |
| --- | --- | --- |
| N-H | COC(=O)C[N]C(=O)C(N)C(=O)OC + [H] (hydrogen atom) | 468 |
| N-H | COC(=O)CNC(=O)C([NH])C(=O)OC + [H] (hydrogen atom) | 427 |
| C-O | COC(=O)CNC(=O)C(N)[C]=O + C[O] (methoxy radical) | 424 |
| C-O | C[O] (methoxy radical) + COC(=O)C(N)C(=O)NC[C]=O | 423 |
| C-H | [CH2]OC(=O)C(N)C(=O)NCC(=O)OC + [H] (hydrogen atom) | 418 |
| C-H | [CH2]OC(=O)CNC(=O)C(N)C(=O)OC + [H] (hydrogen atom) | 418 |
| C-N | COC(=O)C[NH] + COC(=O)C(N)[C]=O | 416 |
| C-N | [CH2]C(=O)OC + COC(=O)C(N)C([NH])=O | 398 |
| C-O | [CH3] (methyl radical) + COC(=O)C(N)C(=O)NCC([O])=O | 375 |
| C-O | COC(=O)CNC(=O)C(N)C([O])=O + [CH3] (methyl radical) | 370 |
| C-C | CO[C]=O + [CH2]NC(=O)C(N)C(=O)OC | 361 |
| C-H | COC(=O)[CH]NC(=O)C(N)C(=O)OC + [H] (hydrogen atom) | 356 |
| C-N | COC(=O)[CH]C(=O)NCC(=O)OC + [NH2] (amino radical) | 332 |
| C-C | COC(=O)CNC(=O)[CH]N + CO[C]=O | 331 |
| C-H | COC(=O)CNC(=O)[C](N)C(=O)OC + [H] (hydrogen atom) | 300 |
| C-C | COC(=O)CN[C]=O + COC(=O)[CH]N | 290 |

### COC(=O)CNC(=O)C(N)C(C)=O

| bond | radicals formed | bond dissociation enthalpy (kJ/mol) |
| --- | --- | --- |
| N-H | COC(=O)C[N]C(=O)C(N)C(C)=O + [H] (hydrogen atom) | 472 |
| N-H | COC(=O)CNC(=O)C([NH])C(C)=O + [H] (hydrogen atom) | 430 |
| C-N | COC(=O)C[NH] + CC(=O)C(N)[C]=O | 427 |
| C-O | C[O] (methoxy radical) + CC(=O)C(N)C(=O)NC[C]=O | 422 |
| C-H | [CH2]OC(=O)CNC(=O)C(N)C(C)=O + [H] (hydrogen atom) | 420 |
| C-H | [CH2]C(=O)C(N)C(=O)NCC(=O)OC + [H] (hydrogen atom) | 402 |
| C-N | [CH2]C(=O)OC + CC(=O)C(N)C([NH])=O | 398 |
| C-O | [CH3] (methyl radical) + CC(=O)C(N)C(=O)NCC([O])=O | 374 |
| C-C | COC(=O)CNC(=O)C(N)[C]=O + [CH3] (methyl radical) | 372 |
| C-C | CO[C]=O + [CH2]NC(=O)C(N)C(C)=O | 361 |
| C-H | COC(=O)[CH]NC(=O)C(N)C(C)=O + [H] (hydrogen atom) | 354 |
| C-N | COC(=O)CNC(=O)[CH]C(C)=O + [NH2] (amino radical) | 337 |
| C-H | COC(=O)CNC(=O)[C](N)C(C)=O + [H] (hydrogen atom) | 329 |
| C-C | COC(=O)CNC(=O)[CH]N + C[C]=O (acetyl radical) | 303 |

### COC(=O)CNC(=O)C(N)C(C)C

| bond | radicals formed | bond dissociation enthalpy (kJ/mol) |
| --- | --- | --- |
| N-H | COC(=O)C[N]C(=O)C(N)C(C)C + [H] (hydrogen atom) | 465 |
| C-H | [CH2]C(C)C(N)C(=O)NCC(=O)OC + [H] (hydrogen atom) | 421 |
| C-O | C[O] (methoxy radical) + CC(C)C(N)C(=O)NC[C]=O | 420 |
| N-H | COC(=O)CNC(=O)C([NH])C(C)C + [H] (hydrogen atom) | 420 |
| C-H | [CH2]OC(=O)CNC(=O)C(N)C(C)C + [H] (hydrogen atom) | 417 |
| C-N | COC(=O)C[NH] + CC(C)C(N)[C]=O | 410 |
| C-H | COC(=O)CNC(=O)C(N)[C](C)C + [H] (hydrogen atom) | 404 |
| C-N | [CH2]C(=O)OC + CC(C)C(N)C([NH])=O | 392 |
| C-C | C[CH]C(N)C(=O)NCC(=O)OC + [CH3] (methyl radical) | 372 |
| C-O | [CH3] (methyl radical) + CC(C)C(N)C(=O)NCC([O])=O | 371 |
| C-C | CO[C]=O + [CH2]NC(=O)C(N)C(C)C | 360 |
| C-H | COC(=O)CNC(=O)[C](N)C(C)C + [H] (hydrogen atom) | 357 |
| C-H | COC(=O)[CH]NC(=O)C(N)C(C)C + [H] (hydrogen atom) | 350 |
| C-C | COC(=O)CN[C]=O + CC(C)[CH]N | 349 |
| C-N | COC(=O)CNC(=O)[CH]C(C)C + [NH2] (amino radical) | 348 |
| C-C | COC(=O)CNC(=O)[CH]N + C[CH]C (isopropyl radical) | 316 |

### COC(=O)CNC(=O)C(N)C(F)(F)F

| bond | radicals formed | bond dissociation enthalpy (kJ/mol) |
| --- | --- | --- |
| C-F | COC(=O)CNC(=O)C(N)[C](F)F + [F] (fluorine atom) | 526 |
| N-H | COC(=O)C[N]C(=O)C(N)C(F)(F)F + [H] (hydrogen atom) | 462 |
| N-H | COC(=O)CNC(=O)C([NH])C(F)(F)F + [H] (hydrogen atom) | 430 |
| C-O | C[O] (methoxy radical) + NC(C(=O)NC[C]=O)C(F)(F)F | 425 |
| C-H | [CH2]OC(=O)CNC(=O)C(N)C(F)(F)F + [H] (hydrogen atom) | 418 |
| C-N | COC(=O)C[NH] + NC([C]=O)C(F)(F)F | 416 |
| C-N | [CH2]C(=O)OC + [NH]C(=O)C(N)C(F)(F)F | 395 |
| C-O | [CH3] (methyl radical) + NC(C(=O)NCC([O])=O)C(F)(F)F | 375 |
| C-N | COC(=O)CNC(=O)[CH]C(F)(F)F + [NH2] (amino radical) | 364 |
| C-C | CO[C]=O + [CH2]NC(=O)C(N)C(F)(F)F | 363 |
| C-H | COC(=O)[CH]NC(=O)C(N)C(F)(F)F + [H] (hydrogen atom) | 355 |
| C-C | COC(=O)CNC(=O)[CH]N + F[C](F)F | 351 |
| C-H | COC(=O)CNC(=O)[C](N)C(F)(F)F + [H] (hydrogen atom) | 346 |
| C-C | COC(=O)CN[C]=O + N[CH]C(F)(F)F | 330 |

### COC(=O)CNC(=O)C(N)C(N)=O

| bond | radicals formed | bond dissociation enthalpy (kJ/mol) |
| --- | --- | --- |
| N-H | COC(=O)CNC(=O)C(N)C([NH])=O + [H] (hydrogen atom) | 477 |
| N-H | COC(=O)C[N]C(=O)C(N)C(N)=O + [H] (hydrogen atom) | 476 |
| C-N | COC(=O)CNC(=O)C(N)[C]=O + [NH2] (amino radical) | 444 |
| C-N | COC(=O)C[NH] + NC(=O)C(N)[C]=O | 436 |
| N-H | COC(=O)CNC(=O)C([NH])C(N)=O + [H] (hydrogen atom) | 424 |
| C-O | C[O] (methoxy radical) + NC(=O)C(N)C(=O)NC[C]=O | 422 |
| C-H | [CH2]OC(=O)CNC(=O)C(N)C(N)=O + [H] (hydrogen atom) | 418 |
| C-N | [CH2]C(=O)OC + [NH]C(=O)C(N)C(N)=O | 393 |
| C-O | [CH3] (methyl radical) + NC(=O)C(N)C(=O)NCC([O])=O | 373 |
| C-C | CO[C]=O + [CH2]NC(=O)C(N)C(N)=O | 359 |
| C-H | COC(=O)[CH]NC(=O)C(N)C(N)=O + [H] (hydrogen atom) | 354 |
| C-N | COC(=O)CNC(=O)[CH]C(N)=O + [NH2] (amino radical) | 348 |
| C-H | COC(=O)CNC(=O)[C](N)C(N)=O + [H] (hydrogen atom) | 335 |
| C-C | COC(=O)CNC(=O)[CH]N + N[C]=O | 331 |
| C-C | COC(=O)CN[C]=O + N[CH]C(N)=O | 319 |

### COC(=O)CNC(=O)C(N)C1CC1

| bond | radicals formed | bond dissociation enthalpy (kJ/mol) |
| --- | --- | --- |
| N-H | COC(=O)C[N]C(=O)C(N)C1CC1 + [H] (hydrogen atom) | 463 |
| C-H | COC(=O)CNC(=O)C(N)C1[CH]C1 + [H] (hydrogen atom) | 456 |
| C-H | COC(=O)CNC(=O)C(N)[C]1CC1 + [H] (hydrogen atom) | 446 |
| N-H | COC(=O)CNC(=O)C([NH])C1CC1 + [H] (hydrogen atom) | 423 |
| C-O | C[O] (methoxy radical) + NC(C(=O)NC[C]=O)C1CC1 | 421 |
| C-H | [CH2]OC(=O)CNC(=O)C(N)C1CC1 + [H] (hydrogen atom) | 417 |
| C-N | COC(=O)C[NH] + NC([C]=O)C1CC1 | 413 |
| C-N | [CH2]C(=O)OC + [NH]C(=O)C(N)C1CC1 | 394 |
| C-O | [CH3] (methyl radical) + NC(C(=O)NCC([O])=O)C1CC1 | 370 |
| C-C | COC(=O)CNC(=O)[CH]N + [CH]1CC1 | 361 |
| C-C | CO[C]=O + [CH2]NC(=O)C(N)C1CC1 | 361 |
| C-H | COC(=O)[CH]NC(=O)C(N)C1CC1 + [H] (hydrogen atom) | 349 |
| C-C | COC(=O)CN[C]=O + N[CH]C1CC1 | 344 |
| C-H | COC(=O)CNC(=O)[C](N)C1CC1 + [H] (hydrogen atom) | 338 |
| C-N | COC(=O)CNC(=O)[CH]C1CC1 + [NH2] (amino radical) | 331 |

### COC(=O)CNC(=O)C(N)Cl

| bond | radicals formed | bond dissociation enthalpy (kJ/mol) |
| --- | --- | --- |
| N-H | COC(=O)C[N]C(=O)C(N)Cl + [H] (hydrogen atom) | 466 |
| N-H | COC(=O)CNC(=O)C([NH])Cl + [H] (hydrogen atom) | 440 |
| C-O | C[O] (methoxy radical) + NC(Cl)C(=O)NC[C]=O | 429 |
| C-N | COC(=O)C[NH] + NC(Cl)[C]=O | 419 |
| C-H | [CH2]OC(=O)CNC(=O)C(N)Cl + [H] (hydrogen atom) | 419 |
| C-N | [CH2]C(=O)OC + [NH]C(=O)C(N)Cl | 392 |
| C-O | [CH3] (methyl radical) + NC(Cl)C(=O)NCC([O])=O | 380 |
| C-C | CO[C]=O + [CH2]NC(=O)C(N)Cl | 366 |
| C-H | COC(=O)[CH]NC(=O)C(N)Cl + [H] (hydrogen atom) | 356 |
| C-H | COC(=O)CNC(=O)[C](N)Cl + [H] (hydrogen atom) | 354 |
| C-C | COC(=O)CN[C]=O + N[CH]Cl | 349 |
| C-N | COC(=O)CNC(=O)[CH]Cl + [NH2] (amino radical) | 349 |
| C-Cl | COC(=O)CNC(=O)[CH]N + [Cl] (chlorine atom) | 306 |